## Calculated bond lengths and angles (isolated molecules, atoms numbered as in the SMILES, hydrogens last)

### CO[C@@H]1C[C@@H](N)[C@@]1(/N=C\c1cc(C(F)F)ns1)C(=O)NC(C)=O

{"bond": "C1-O2", "length_angstrom": 1.413}
{"bond": "O2-C3", "length_angstrom": 1.404}
{"bond": "C3-C4", "length_angstrom": 1.539}
{"bond": "C4-C5", "length_angstrom": 1.545}
{"bond": "C5-N6", "length_angstrom": 1.440}
{"bond": "C5-C7", "length_angstrom": 1.566}
{"bond": "C7-N8", "length_angstrom": 1.443}
{"bond": "N8=C9", "length_angstrom": 1.274}
{"bond": "C9-C10", "length_angstrom": 1.472}
{"bond": "C10:C11", "length_angstrom": 1.374}
{"bond": "C11:C12", "length_angstrom": 1.412}
{"bond": "C12-C13", "length_angstrom": 1.495}
{"bond": "C13-F14", "length_angstrom": 1.357}
{"bond": "C13-F15", "length_angstrom": 1.360}
{"bond": "C12:N16", "length_angstrom": 1.320}
{"bond": "N16:S17", "length_angstrom": 1.638}
{"bond": "C7-C18", "length_angstrom": 1.523}
{"bond": "C18=O19", "length_angstrom": 1.215}
{"bond": "C18-N20", "length_angstrom": 1.372}
{"bond": "N20-C21", "length_angstrom": 1.404}
{"bond": "C21-C22", "length_angstrom": 1.497}
{"bond": "C21=O23", "length_angstrom": 1.209}
{"bond": "C7-C3", "length_angstrom": 1.567}
{"bond": "S17:C10", "length_angstrom": 1.713}

{"angle": "C1-O2-C3", "value_degrees": 111.6}
{"angle": "O2-C3-C4", "value_degrees": 113.8}
{"angle": "O2-C3-C7", "value_degrees": 108.9}
{"angle": "C4-C3-C7", "value_degrees": 89.5}
{"angle": "C3-C4-C5", "value_degrees": 89.3}
{"angle": "C4-C5-N6", "value_degrees": 122.1}
{"angle": "C4-C5-C7", "value_degrees": 89.2}
{"angle": "N6-C5-C7", "value_degrees": 116.8}
{"angle": "C5-C7-N8", "value_degrees": 112.5}
{"angle": "C5-C7-C18", "value_degrees": 108.1}
{"angle": "C5-C7-C3", "value_degrees": 87.6}
{"angle": "N8-C7-C18", "value_degrees": 113.2}
{"angle": "N8-C7-C3", "value_degrees": 120.9}
{"angle": "C18-C7-C3", "value_degrees": 111.4}

### CO[C@@H]1C[C@@H](N)[C@]1(/N=C/c1cc(C(F)F)ns1)C(=O)NC(C)=O

{"bond": "C1-O2", "length_angstrom": 1.417}
{"bond": "O2-C3", "length_angstrom": 1.411}
{"bond": "C3-C4", "length_angstrom": 1.543}
{"bond": "C4-C5", "length_angstrom": 1.536}
{"bond": "C5-N6", "length_angstrom": 1.428}
{"bond": "C5-C7", "length_angstrom": 1.584}
{"bond": "C7-N8", "length_angstrom": 1.446}
{"bond": "N8=C9", "length_angstrom": 1.274}
{"bond": "C9-C10", "length_angstrom": 1.457}
{"bond": "C10:C11", "length_angstrom": 1.371}
{"bond": "C11:C12", "length_angstrom": 1.416}
{"bond": "C12-C13", "length_angstrom": 1.495}
{"bond": "C13-F14", "length_angstrom": 1.359}
{"bond": "C13-F15", "length_angstrom": 1.358}
{"bond": "C12:N16", "length_angstrom": 1.317}
{"bond": "N16:S17", "length_angstrom": 1.643}
{"bond": "C7-C18", "length_angstrom": 1.517}
{"bond": "C18=O19", "length_angstrom": 1.218}
{"bond": "C18-N20", "length_angstrom": 1.371}
{"bond": "N20-C21", "length_angstrom": 1.404}
{"bond": "C21-C22", "length_angstrom": 1.497}
{"bond": "C21=O23", "length_angstrom": 1.210}
{"bond": "C7-C3", "length_angstrom": 1.558}
{"bond": "S17:C10", "length_angstrom": 1.712}

{"angle": "C1-O2-C3", "value_degrees": 112.0}
{"angle": "O2-C3-C4", "value_degrees": 113.3}
{"angle": "O2-C3-C7", "value_degrees": 111.1}
{"angle": "C4-C3-C7", "value_degrees": 88.9}
{"angle": "C3-C4-C5", "value_degrees": 89.2}
{"angle": "C4-C5-N6", "value_degrees": 117.9}
{"angle": "C4-C5-C7", "value_degrees": 88.2}
{"angle": "N6-C5-C7", "value_degrees": 121.8}
{"angle": "C5-C7-N8", "value_degrees": 107.3}
{"angle": "C5-C7-C18", "value_degrees": 114.3}
{"angle": "C5-C7-C3", "value_degrees": 87.0}
{"angle": "N8-C7-C18", "value_degrees": 114.7}
{"angle": "N8-C7-C3", "value_degrees": 105.5}
{"angle": "C18-C7-C3", "value_degrees": 124.1}

### CO[C@@H]1C[C@@H](N)[C@]1(/N=C\c1cc(C(F)F)ns1)C(=O)NC(C)=O

{"bond": "C1-O2", "length_angstrom": 1.417}
{"bond": "O2-C3", "length_angstrom": 1.408}
{"bond": "C3-C4", "length_angstrom": 1.543}
{"bond": "C4-C5", "length_angstrom": 1.537}
{"bond": "C5-N6", "length_angstrom": 1.429}
{"bond": "C5-C7", "length_angstrom": 1.581}
{"bond": "C7-N8", "length_angstrom": 1.459}
{"bond": "N8=C9", "length_angstrom": 1.272}
{"bond": "C9-C10", "length_angstrom": 1.482}
{"bond": "C10:C11", "length_angstrom": 1.370}
{"bond": "C11:C12", "length_angstrom": 1.416}
{"bond": "C12-C13", "length_angstrom": 1.496}
{"bond": "C13-F14", "length_angstrom": 1.359}
{"bond": "C13-F15", "length_angstrom": 1.357}
{"bond": "C12:N16", "length_angstrom": 1.318}
{"bond": "N16:S17", "length_angstrom": 1.637}
{"bond": "C7-C18", "length_angstrom": 1.523}
{"bond": "C18=O19", "length_angstrom": 1.215}
{"bond": "C18-N20", "length_angstrom": 1.371}
{"bond": "N20-C21", "length_angstrom": 1.403}
{"bond": "C21-C22", "length_angstrom": 1.497}
{"bond": "C21=O23", "length_angstrom": 1.210}
{"bond": "C7-C3", "length_angstrom": 1.561}
{"bond": "S17:C10", "length_angstrom": 1.713}

{"angle": "C1-O2-C3", "value_degrees": 112.0}
{"angle": "O2-C3-C4", "value_degrees": 113.3}
{"angle": "O2-C3-C7", "value_degrees": 112.0}
{"angle": "C4-C3-C7", "value_degrees": 88.6}
{"angle": "C3-C4-C5", "value_degrees": 89.1}
{"angle": "C4-C5-N6", "value_degrees": 117.8}
{"angle": "C4-C5-C7", "value_degrees": 88.1}
{"angle": "N6-C5-C7", "value_degrees": 120.7}
{"angle": "C5-C7-N8", "value_degrees": 107.1}
{"angle": "C5-C7-C18", "value_degrees": 112.4}
{"angle": "C5-C7-C3", "value_degrees": 86.9}
{"angle": "N8-C7-C18", "value_degrees": 112.4}
{"angle": "N8-C7-C3", "value_degrees": 107.2}
{"angle": "C18-C7-C3", "value_degrees": 126.9}